**Binding of pairs of molecules (calculated, gas phase, best geometry found, against the relaxed molecules far apart, machine-learned potential, ±0.4 kJ/mol)**

pair	binding energy (kJ/mol)	closest contact
CCC=S with CC	7	H···H 2.43 Å

18
CCC=S and CC, binding energy 7 kJ/mol
C -0.38 -0.43 3.03
C 0.50 0.41 2.11
C -0.22 0.76 0.85
S -0.57 2.26 0.35
H -1.25 0.14 3.35
H 0.18 -0.72 3.92
H -0.72 -1.33 2.54
H 1.39 -0.17 1.83
H 0.84 1.32 2.60
H -0.55 -0.09 0.25
C 0.85 -0.13 -2.62
C -0.65 -0.41 -2.58
H 1.06 0.82 -3.10
H 1.27 -0.09 -1.62
H 1.38 -0.91 -3.17
H -0.86 -1.36 -2.10
H -1.07 -0.46 -3.59
H -1.18 0.38 -2.05